Calculated effects of one substituent (isolated molecules, 298.15 K, machine-learned potential, ±0.02 eV)

Bond dissociation enthalpy:

{"substituent": "methyl", "molecule": "CCC#CCBr", "product": "[C]#CCC + [CH2]Br", "bond_dissociation_enthalpy_ev": 5.281}
{"substituent": "methylthio", "molecule": "CSCC#CCBr", "product": "[C]#CCSC + [CH2]Br", "bond_dissociation_enthalpy_ev": 5.298}
{"substituent": "ethynyl", "molecule": "C#CCC#CCBr", "product": "[C]#CCC#C + [CH2]Br", "bond_dissociation_enthalpy_ev": 5.300}
{"substituent": "chloro", "molecule": "ClCC#CCBr", "product": "[C]#CCCl + [CH2]Br", "bond_dissociation_enthalpy_ev": 5.309}
{"substituent": "carboxy", "molecule": "O=C(O)CC#CCBr", "product": "[C]#CCC(=O)O + [CH2]Br", "bond_dissociation_enthalpy_ev": 5.317}
{"substituent": "acetyl", "molecule": "CC(=O)CC#CCBr", "product": "[C]#CCC(C)=O + [CH2]Br", "bond_dissociation_enthalpy_ev": 5.317}
{"substituent": "carbamoyl", "molecule": "NC(=O)CC#CCBr", "product": "[C]#CCC(N)=O + [CH2]Br", "bond_dissociation_enthalpy_ev": 5.325}
{"substituent": "methylsulfonyl", "molecule": "CS(=O)(=O)CC#CCBr", "product": "[C]#CCS(C)(=O)=O + [CH2]Br", "bond_dissociation_enthalpy_ev": 5.349}

Proton affinity:

{"substituent": "nitro", "molecule": "O=[N+]([O-])c1cccc(OCC(F)(F)F)c1", "product": "O=[N+]([O-])c1cccc([OH+]CC(F)(F)F)c1", "proton_affinity_ev": 7.301}
{"substituent": "methylsulfonyl", "molecule": "CS(=O)(=O)c1cccc(OCC(F)(F)F)c1", "product": "CS(=O)(=O)c1cccc([OH+]CC(F)(F)F)c1", "proton_affinity_ev": 7.466}
{"substituent": "methoxycarbonyl", "molecule": "COC(=O)c1cccc(OCC(F)(F)F)c1", "product": "COC(=O)c1cccc([OH+]CC(F)(F)F)c1", "proton_affinity_ev": 7.682}
{"substituent": "H", "molecule": "FC(F)(F)COc1ccccc1", "product": "FC(F)(F)C[OH+]c1ccccc1", "proton_affinity_ev": 7.733}
{"substituent": "acetoxy", "molecule": "CC(=O)Oc1cccc(OCC(F)(F)F)c1", "product": "CC(=O)Oc1cccc([OH+]CC(F)(F)F)c1", "proton_affinity_ev": 7.793}
{"substituent": "phenyl", "molecule": "FC(F)(F)COc1cccc(-c2ccccc2)c1", "product": "FC(F)(F)C[OH+]c1cccc(-c2ccccc2)c1", "proton_affinity_ev": 7.837}
{"substituent": "hydroxymethyl", "molecule": "OCc1cccc(OCC(F)(F)F)c1", "product": "OCc1cccc([OH+]CC(F)(F)F)c1", "proton_affinity_ev": 7.882}
{"substituent": "aminomethyl", "molecule": "NCc1cccc(OCC(F)(F)F)c1", "product": "NCc1cccc([OH+]CC(F)(F)F)c1", "proton_affinity_ev": 7.950}

{"substituent": "bromo", "molecule": "COc1cnc(Br)cn1", "product": "COc1c[nH+]c(Br)cn1", "proton_affinity_ev": 9.090}
{"substituent": "hydroxy", "molecule": "COc1cnc(O)cn1", "product": "COc1c[nH+]c(O)cn1", "proton_affinity_ev": 9.139}
{"substituent": "ethynyl", "molecule": "C#Cc1cnc(OC)cn1", "product": "C#Cc1cnc(OC)c[nH+]1", "proton_affinity_ev": 9.334}
{"substituent": "acetyl", "molecule": "COc1cnc(C(C)=O)cn1", "product": "COc1c[nH+]c(C(C)=O)cn1", "proton_affinity_ev": 9.366}
{"substituent": "acetoxy", "molecule": "COc1cnc(OC(C)=O)cn1", "product": "COc1c[nH+]c(OC(C)=O)cn1", "proton_affinity_ev": 9.420}
{"substituent": "methoxycarbonyl", "molecule": "COC(=O)c1cnc(OC)cn1", "product": "COC(=O)c1cnc(OC)c[nH+]1", "proton_affinity_ev": 9.479}
{"substituent": "hydroxymethyl", "molecule": "COc1cnc(CO)cn1", "product": "COc1c[nH+]c(CO)cn1", "proton_affinity_ev": 9.596}
{"substituent": "dimethylamino", "molecule": "COc1cnc(N(C)C)cn1", "product": "COc1c[nH+]c(N(C)C)cn1", "proton_affinity_ev": 9.717}